Geometry, computed (isolated molecules, Å, at the energy minimum):

CCN(C)[C@H]1CS[C@H]([N+](=O)[O-])N(C)[C@@H]1C(=O)O, C9H17N3O4S:

34
C9H17N3O4S
H 1.5089 2.4365 -0.7567
O 3.4219 2.2930 -2.3892
H -0.0608 1.1379 2.5415
H 2.4625 -0.4145 -2.7817
H -0.7399 2.1643 0.2347
N 2.2621 2.0653 -2.6690
H -0.5876 -0.7785 -0.5601
H -2.7039 -1.1789 2.2712
H 0.8051 -0.8767 -2.3749
C -1.0489 0.6983 2.4246
C 1.8678 -1.0629 0.9568
C -0.9655 1.3250 -0.4264
O 3.0193 -1.3123 0.7361
H -3.3767 -2.6653 0.5163
N 1.8016 0.4191 -0.9907
H -1.6391 -2.8950 0.7215
C -2.4052 -2.1870 0.4070
C 1.7964 -0.6729 -1.9608
H 0.2119 -1.3838 1.8230
H 1.3778 0.9896 0.9369
N -1.0230 -0.3637 1.4193
H -2.0493 1.2525 -0.5127
H -1.3367 0.2631 3.3796
O 1.1382 -1.7627 1.8197
H -3.0679 -0.1844 0.8738
C -0.3865 0.0260 0.1459
C 1.1543 0.1361 0.2852
H -2.2675 -1.9746 -0.6513
H -1.7616 1.4922 2.1817
H 2.1979 -1.5592 -1.4819
C -2.3670 -0.9344 1.2634
S -0.3657 1.7163 -2.0907
O 1.7619 2.1280 -3.7803
C 1.3653 1.6637 -1.5118

Rotational constants (GHz): 0.666, 0.317, 0.254

CCN(C)[C@H]1Cc2snnc21, C7H11N3S:

22
C7H11N3S
C -0.5655 -0.4295 1.9495
N -0.9725 -1.5323 2.6263
S -2.1126 0.4766 3.6344
H 0.7566 1.5885 -1.1216
H -0.3648 -2.2070 0.0889
H 0.9278 1.0774 -3.4963
C -0.2923 1.5482 1.3027
C 0.3582 0.4048 -2.8567
N 0.0105 -0.2340 -0.4863
C 0.8238 0.5407 -1.4190
H -0.9086 1.9930 0.5255
H -0.0981 -1.9798 -1.6372
H 0.4969 -0.6054 -3.2364
N -1.8057 -1.2240 3.5563
H 1.2825 -1.9415 -0.5213
H 1.3940 0.0829 1.0964
C 0.3195 0.1581 0.8676
C -1.0776 0.7656 2.3476
H 0.4160 2.2714 1.6996
H 1.8849 0.2525 -1.3360
H -0.6971 0.6597 -2.9356
C 0.2244 -1.6658 -0.6483

Rotational constants (GHz): 2.537, 0.535, 0.471